**Calculated bond strengths (isolated molecules, 298.15 K, from a machine-learned potential, ±0.02 eV)**

**CC(C)c1cc(N(C)C)ccn1**

bond  radicals formed                 bond dissociation enthalpy (eV)
C-C   [CH3] + C[CH]c1cc(N(C)C)ccn1    3.384
C-C   C[CH]C + CN(C)c1c[c]ncc1        4.239
C-N   CC(C)c1c[c]ccn1 + C[N]C         4.194
C-N   C[N]c1ccnc(C(C)C)c1 + [CH3]     3.226
C-H   [CH2]C(C)c1cc(N(C)C)ccn1 + [H]  4.422
C-H   C[C](C)c1cc(N(C)C)ccn1 + [H]    3.786
C-H   CC(C)c1[c]c(N(C)C)ccn1 + [H]    4.837
C-H   [CH2]N(C)c1ccnc(C(C)C)c1 + [H]  3.935
C-H   CC(C)c1cc(N(C)C)[c]cn1 + [H]    4.872
C-H   CC(C)c1cc(N(C)C)c[c]n1 + [H]    4.625

**CC(C)c1cc(N)ccn1**

bond  radicals formed             bond dissociation enthalpy (eV)
C-C   [CH3] + C[CH]c1cc(N)ccn1    3.376
C-C   C[CH]C + Nc1c[c]ncc1        4.245
C-N   CC(C)c1c[c]ccn1 + [NH2]     4.587
C-H   [CH2]C(C)c1cc(N)ccn1 + [H]  4.443
C-H   C[C](C)c1cc(N)ccn1 + [H]    3.778
C-H   CC(C)c1[c]c(N)ccn1 + [H]    4.914
N-H   CC(C)c1cc([NH])ccn1 + [H]   4.150
C-H   CC(C)c1cc(N)[c]cn1 + [H]    4.948
C-H   CC(C)c1cc(N)c[c]n1 + [H]    4.630

**CC(C)c1cc(S(C)(=O)=O)ccn1**

bond  radicals formed                      bond dissociation enthalpy (eV)
C-C   [CH3] + C[CH]c1cc(S(C)(=O)=O)ccn1    3.339
C-C   C[CH]C + CS(=O)(=O)c1c[c]ncc1        4.297
C-S   CC(C)c1c[c]ccn1 + C[S](=O)=O         3.489
C-S   CC(C)c1cc([S](=O)=O)ccn1 + [CH3]     3.122
C-H   [CH2]C(C)c1cc(S(C)(=O)=O)ccn1 + [H]  4.431
C-H   C[C](C)c1cc(S(C)(=O)=O)ccn1 + [H]    3.726
C-H   CC(C)c1[c]c(S(C)(=O)=O)ccn1 + [H]    4.956
C-H   [CH2]S(=O)(=O)c1ccnc(C(C)C)c1 + [H]  4.531
C-H   CC(C)c1cc(S(C)(=O)=O)[c]cn1 + [H]    4.993
C-H   CC(C)c1cc(S(C)(=O)=O)c[c]n1 + [H]    4.655

**CC(C)c1ccnc(-c2ccccc2)c1**

bond  radicals formed                     bond dissociation enthalpy (eV)
C-C   [CH3] + C[CH]c1ccnc(-c2ccccc2)c1    3.350
C-C   C[CH]C + [c]1ccnc(-c2ccccc2)c1      4.380
C-C   CC(C)c1c[c]ncc1 + [c]1ccccc1        4.946
C-H   [CH2]C(C)c1ccnc(-c2ccccc2)c1 + [H]  4.410
C-H   C[C](C)c1ccnc(-c2ccccc2)c1 + [H]    3.787
C-H   CC(C)c1[c]cnc(-c2ccccc2)c1 + [H]    4.903
C-H   CC(C)c1c[c]nc(-c2ccccc2)c1 + [H]    4.629
C-H   CC(C)c1ccnc(-c2[c]cccc2)c1 + [H]    4.826
C-H   CC(C)c1ccnc(-c2c[c]ccc2)c1 + [H]    4.878
C-H   CC(C)c1ccnc(-c2cc[c]cc2)c1 + [H]    4.892
C-H   CC(C)c1[c]c(-c2ccccc2)ncc1 + [H]    4.814

**CC(C)c1ccnc(Br)c1**

bond  radicals formed              bond dissociation enthalpy (eV)
C-C   [CH3] + C[CH]c1ccnc(Br)c1    3.359
C-C   C[CH]C + Brc1c[c]ccn1        4.409
C-Br  CC(C)c1c[c]ncc1 + [Br]       3.372
C-H   [CH2]C(C)c1ccnc(Br)c1 + [H]  4.414
C-H   C[C](C)c1ccnc(Br)c1 + [H]    3.765
C-H   CC(C)c1[c]cnc(Br)c1 + [H]    4.921
C-H   CC(C)c1c[c]nc(Br)c1 + [H]    4.693
C-H   CC(C)c1[c]c(Br)ncc1 + [H]    4.928

**CC(C)c1ccnc(C(C)C)c1**

bond  radicals formed                 bond dissociation enthalpy (eV)
C-C   [CH3] + C[CH]c1ccnc(C(C)C)c1    3.348
C-C   C[CH]C + CC(C)c1c[c]ccn1        4.365
C-C   CC(C)c1c[c]ncc1 + C[CH]C        4.240
C-C   C[CH]c1cc(C(C)C)ccn1 + [CH3]    3.349
C-H   [CH2]C(C)c1ccnc(C(C)C)c1 + [H]  4.410
C-H   C[C](C)c1ccnc(C(C)C)c1 + [H]    3.813
C-H   CC(C)c1[c]cnc(C(C)C)c1 + [H]    4.895
C-H   CC(C)c1c[c]nc(C(C)C)c1 + [H]    4.623
C-H   C[C](C)c1cc(C(C)C)ccn1 + [H]    3.756
C-H   [CH2]C(C)c1cc(C(C)C)ccn1 + [H]  4.435
C-H   CC(C)c1[c]c(C(C)C)ncc1 + [H]    4.861

**CC(C)c1ccnc(C(F)(F)F)c1**

bond  radicals formed                    bond dissociation enthalpy (eV)
C-C   [CH3] + C[CH]c1ccnc(C(F)(F)F)c1    3.346
C-C   C[CH]C + FC(F)(F)c1c[c]ccn1        4.428
C-C   CC(C)c1c[c]ncc1 + F[C](F)F         4.536
C-F   CC(C)c1ccnc([C](F)F)c1 + [F]       5.174
C-H   [CH2]C(C)c1ccnc(C(F)(F)F)c1 + [H]  4.416
C-H   C[C](C)c1ccnc(C(F)(F)F)c1 + [H]    3.754
C-H   CC(C)c1[c]cnc(C(F)(F)F)c1 + [H]    4.913
C-H   CC(C)c1c[c]nc(C(F)(F)F)c1 + [H]    4.683
C-H   CC(C)c1[c]c(C(F)(F)F)ncc1 + [H]    4.930

**CC(C)c1ccnc(C(N)=O)c1**

bond  radicals formed                  bond dissociation enthalpy (eV)
C-C   [CH3] + C[CH]c1ccnc(C(N)=O)c1    3.352
C-C   C[CH]C + NC(=O)c1c[c]ccn1        4.408
C-C   CC(C)c1c[c]ncc1 + N[C]=O         4.351
C-N   CC(C)c1ccnc([C]=O)c1 + [NH2]     4.554
C-H   [CH2]C(C)c1ccnc(C(N)=O)c1 + [H]  4.417
C-H   C[C](C)c1ccnc(C(N)=O)c1 + [H]    3.757
C-H   CC(C)c1[c]cnc(C(N)=O)c1 + [H]    4.913
C-H   CC(C)c1c[c]nc(C(N)=O)c1 + [H]    4.681
N-H   CC(C)c1ccnc(C([NH])=O)c1 + [H]   5.036
C-H   CC(C)c1[c]c(C(N)=O)ncc1 + [H]    4.980